Calculated isomers (isolated molecules, 298.15 K):

C10H9N2P (±2 kJ/mol)

isomer                    relative enthalpy (kJ/mol)
N#CC[P@@H]Cc1ccc(C#N)cc1  0
N#CCC[P@@H]c1ccc(C#N)cc1  17

C10H12N4O2 (±3 kJ/mol)

isomer                              relative enthalpy (kJ/mol)
CCc1ocnc1CNc1cc(O)cnn1              0
O=C(N[C@@]12CC[C@@H]1NCO2)c1cccnn1  35
COc1cc([C@@H](OC)c2cncnn2)c[nH]1    137

C8H17NO2 (±2 kJ/mol)

isomer                        relative enthalpy (kJ/mol)
CCO[C@@H]1CCN[C@H](C)[C@H]1O  0
OCCN(O)C1CCCCC1               115

C12H16N4O4S (±1.3 kJ/mol)

isomer                                                           relative enthalpy (kJ/mol)
O=C(Nc1cocn1)[C@@H]1N[C@@H]2C[C@@H]3C[C@H](NO)O[C@@H]3[C@@H]2S1  0
O=C(Nc1cocn1)[C@@H]1N[C@@H]2C[C@H]3C[C@@H](NO)O[C@H]3[C@@H]2S1   15
O=C(Nc1cocn1)[C@@H]1N[C@@H]2C[C@H]3C[C@@H](NO)O[C@@H]3[C@H]2S1   106
O=C(Nc1cocn1)[C@@H]1N[C@@H]2C[C@@H]3C[C@H](NO)O[C@H]3[C@H]2S1    146

C6H9N3 (±1.7 kJ/mol)

isomer               relative enthalpy (kJ/mol)
CCc1nccc(N)n1        0
NCc1cncc(N)c1        62
c1[nH]nc2c1CCCN2     99
c1[nH]nc2c1CCNC2     118
C=C(C)c1cc(N)n[nH]1  121
CCc1cnnc(C)n1        135
C=CCc1cc(N)n[nH]1    140
CC(C)c1cnncn1        154

C14H19NO (±1.1 kJ/mol)

isomer                         relative enthalpy (kJ/mol)
C=C[C@@H](Cc1ccccc1)N/C=C\COC  0
C=C[C@@H](Cc1ccccc1)N/C=C/COC  12